A relaxed molecule, calculated positions (Å). Atoms in the order of the SMILES, hydrogens last

Positions:
C1 -2.438 1.754 0.551
C2 -1.769 0.714 1.053
C3 -0.576 0.114 0.425
C4 0.329 0.934 -0.151
C5 1.550 0.521 -0.861
O6 1.964 -0.599 -1.051
O7 2.202 1.615 -1.309
C8 3.406 1.332 -2.024
C9 -0.447 -1.356 0.466
C10 -1.689 -2.218 0.464
C11 -0.861 -2.128 1.702
H12 -3.303 2.157 1.059
H13 -2.144 2.216 -0.382
H14 -2.132 0.253 1.963
H15 0.180 2.002 -0.094
H16 4.104 0.787 -1.393
H17 3.191 0.735 -2.907
H18 3.812 2.297 -2.303
H19 0.407 -1.747 -0.059
H20 -1.651 -3.125 -0.118
H21 -2.643 -1.710 0.460
H22 -0.236 -2.967 1.965
H23 -1.257 -1.580 2.542

SMILES: C=C/C(=C/C(=O)OC)C1CC1